## Reaction thermochemistry (computed, gas phase, 298.15 K, ±0.8 kcal/mol)

reaction,type,ΔH (kcal/mol)
CS(=O)(=O)Oc1ccccc1 + O[N+](=O)[O-] -> CS(=O)(=O)Oc1ccc([N+](=O)[O-])cc1 + O,nitration of the aromatic ring with nitric acid,-29.0
CS(=O)(=O)Oc1ccccc1 + ClCl -> CS(=O)(=O)Oc1ccc(Cl)cc1 + Cl,chlorination of the aromatic ring,-28.5
CS(=O)(=O)Oc1ccccc1 + O -> CS(=O)(=O)O + Oc1ccccc1,hydrolysis of the sulfonate or sulfate,-0.5
CS(=O)(=O)Oc1ccccc1 + O[N+](=O)[O-] -> CS(=O)(=O)Oc1cccc([N+](=O)[O-])c1 + O,nitration of the aromatic ring with nitric acid,-28.9